Interaction energies, calculated (gas phase, molecules kept rigid in the shapes that they have in contact, zero with the same shapes far apart, ±0.1 kcal/mol)

[C-]#[N+]CC(C)C and acetone, CC(C)=O, C···C:

distance (Å),interaction energy (kcal/mol)
2.94,-4.3
3.14,-6.3
3.34,-6.8
3.54,-6.5
3.74,-5.9
4.04,-4.8
4.34,-3.9
4.84,-2.6
5.34,-1.8
6.34,-0.9
7.34,-0.5
9.34,-0.2

methoxide, C[O-] and cyclopentane, C1CCCC1, O···C:

distance (Å),interaction energy (kcal/mol)
2.68,-7.8
2.88,-11.3
3.08,-12.1
3.28,-11.6
3.48,-10.6
3.78,-8.8
4.08,-7.1
4.58,-4.8
5.08,-3.3
6.08,-1.6
7.08,-0.9
9.08,-0.3

COC[C@@H]1C=N1 and acetonitrile, CC#N, N···C:

distance (Å),interaction energy (kcal/mol)
2.80,-2.9
3.00,-4.9
3.20,-5.4
3.40,-5.1
3.60,-4.6
3.90,-3.7
4.20,-2.9
4.70,-1.9
5.20,-1.3
6.20,-0.7
7.20,-0.4
9.20,-0.2